Conformers (computed, isolated molecules, atoms numbered as in the SMILES, hydrogens last, ±0.4 kJ/mol)

Cc1nnc(O)c([Si](C)(C)C)c1NO

conformer,shape,energy above the lowest (kJ/mol)
1,N4-C5-O6-H18 0°; C5-C7-Si8-C9 -27°; C7-C12-N13-O14 40°; C12-N13-O14-H29 -124°,0.0
2,N4-C5-O6-H18 0°; C5-C7-Si8-C9 4°; C7-C12-N13-O14 121°; C12-N13-O14-H29 124°,4.8
3,N4-C5-O6-H18 0°; C5-C7-Si8-C9 -108°; C7-C12-N13-O14 106°; C12-N13-O14-H29 -111°,9.1
4,N4-C5-O6-H18 0°; C5-C7-Si8-C9 33°; C7-C12-N13-O14 99°; C12-N13-O14-H29 -116°,10.3

Cc1nnc(OC#N)o1

conformer,shape,energy above the lowest (kJ/mol)
1,N4-C5-O6-C7 0°,0.0
2,N4-C5-O6-C7 -180°,4.8

Cc1nnc(OC[N+](=O)[O-])cc1NC(=O)CS(=O)(=O)COB(O)O

conformer,shape,energy above the lowest (kJ/mol)
1,N4-C5-O6-C7 -5°; C5-O6-C7-N8 -77°; O6-C7-N8-O9 -1°; C11-C12-N13-C14 -3°; C12-N13-C14-O15 3°; hydrogen bond N13-H···O19 2.03 Å,0.0
2,N4-C5-O6-C7 -5°; C5-O6-C7-N8 -76°; O6-C7-N8-O9 -2°; C11-C12-N13-C14 6°; C12-N13-C14-O15 -1°; hydrogen bond N13-H···O19 2.04 Å; hydrogen bond O23-H···O18 1.95 Å,3.7
3,N4-C5-O6-C7 -3°; C5-O6-C7-N8 -76°; O6-C7-N8-O9 -4°; C11-C12-N13-C14 -6°; C12-N13-C14-O15 3°; hydrogen bond N13-H···O18 2.02 Å,12.8
4,N4-C5-O6-C7 1°; C5-O6-C7-N8 174°; O6-C7-N8-O9 173°; C11-C12-N13-C14 -3°; C12-N13-C14-O15 1°; hydrogen bond N13-H···O18 2.06 Å; hydrogen bond O23-H···O18 2.00 Å,13.9
5,N4-C5-O6-C7 4°; C5-O6-C7-N8 77°; O6-C7-N8-O9 1°; C11-C12-N13-C14 122°; C12-N13-C14-O15 7°; hydrogen bond N13-H···O18 1.98 Å,28.8

Cc1nnc(P(C)C)c2cccc([N+](=O)[O-])c12

conformer,shape,energy above the lowest (kJ/mol)
1,N4-C5-P6-C7 -103°; C12-C13-N14-O15 64°,0.0
2,N4-C5-P6-C7 128°; C12-C13-N14-O15 89°,28.3

Cc1nnc(S(=O)(=O)N(C)c2c(F)cnnc2C)o1

conformer,shape,energy above the lowest (kJ/mol)
1,N4-C5-S6-O7 32°; C5-S6-N9-C10 72°; S6-N9-C11-C12 92°,0.0
2,N4-C5-S6-O7 -14°; C5-S6-N9-C10 80°; S6-N9-C11-C12 91°,1.9

Cc1nnc(S(=O)(=O)c2ncccc2/C=N/O)[nH]1

conformer,shape,energy above the lowest (kJ/mol)
1,N4-C5-S6-O7 173°; C5-S6-C9-N10 -43°; C13-C14-C15-N16 -11°; C15-N16-O17-H26 179°,0.0
2,N4-C5-S6-O7 45°; C5-S6-C9-N10 -95°; C13-C14-C15-N16 -24°; C15-N16-O17-H26 179°,1.4